Reaction energies, calculated (gas phase, 298.15 K, ±0.02 eV)

| reaction | type | reaction enthalpy (eV) |
| --- | --- | --- |
| O=P(O)(O)CCF + ClCl = O=P(O)(O)C(Cl)CF + Cl | chlorination of a saturated carbon | -1.001 |